**Calculated conformers (isolated molecules, atoms numbered as in the SMILES, hydrogens last, machine-learned potential, ±0.4 kJ/mol)**

OCCCC(=S)OCOc1ccccc1:

conformer: shape, relative energy (kJ/mol)
1: H16-O1-C2-C3 52°; O1-C2-C3-C4 59°; C2-C3-C4-C5 -68°; C3-C4-C5-S6 -57°; C4-C5-O7-C8 -176°, 0.00
2: H16-O1-C2-C3 82°; O1-C2-C3-C4 -58°; C2-C3-C4-C5 -56°; C3-C4-C5-S6 -78°; C4-C5-O7-C8 -180°, 3.04
3: H16-O1-C2-C3 -82°; O1-C2-C3-C4 55°; C2-C3-C4-C5 55°; C3-C4-C5-S6 88°; C4-C5-O7-C8 175°, 4.21
4: H16-O1-C2-C3 -179°; O1-C2-C3-C4 60°; C2-C3-C4-C5 176°; C3-C4-C5-S6 106°; C4-C5-O7-C8 177°, 8.40
5: H16-O1-C2-C3 -179°; O1-C2-C3-C4 59°; C2-C3-C4-C5 176°; C3-C4-C5-S6 97°; C4-C5-O7-C8 178°, 9.64

OCCCOC(=S)CC1CCC1:

1: H13-O1-C2-C3 177°; O1-C2-C3-C4 -62°; C2-C3-C4-O5 -59°; C3-C4-O5-C6 -83°; C4-O5-C6-S7 -2°, 0.00
2: H13-O1-C2-C3 174°; O1-C2-C3-C4 -62°; C2-C3-C4-O5 -63°; C3-C4-O5-C6 -177°; C4-O5-C6-S7 0°, 0.99
3: H13-O1-C2-C3 175°; O1-C2-C3-C4 -62°; C2-C3-C4-O5 -62°; C3-C4-O5-C6 -86°; C4-O5-C6-S7 -1°, 1.68
4: H13-O1-C2-C3 -49°; O1-C2-C3-C4 78°; C2-C3-C4-O5 -59°; C3-C4-O5-C6 179°; C4-O5-C6-S7 1°, 2.51
5: H13-O1-C2-C3 80°; O1-C2-C3-C4 -60°; C2-C3-C4-O5 -59°; C3-C4-O5-C6 178°; C4-O5-C6-S7 0°, 2.64